## Computed enthalpies of isomers (isolated molecules, 298.15 K)

### C6H12O2 (±1.5 kJ/mol)

isomer: ΔH relative to the lowest isomer listed (kJ/mol)
OOC1CCCCC1: 287
COC[C@H]1CC[C@H]1O: 188
C[C@H](CO)C[C@H]1CO1: 178
C=CC[C@H](O)COC: 175
OCC(CO)C1CC1: 172
C=CCC[C@H](O)CO: 133
CCC1COCOC1: 115
CO[C@H]1CC[C@@H](O)C1: 106
CCC1OCCCO1: 95
C=CC(O)(O)CCC: 93
OC[C@H]1CCC[C@H]1O: 74
CCC(=O)OC(C)C: 0

### C14H21N3 (±1.1 kJ/mol)

c1nnnc2c1CC[C@H]1CCCCC[C@H]1CC2: 17
c1nnnc2c1CC[C@H]1CCCCC[C@@H]1CC2: 0

### C11H13F3NOP (±3 kJ/mol)

CP(C)C[C@H](N=O)c1ccc(C(F)(F)F)cc1: 257
CP(C)C/C(=N\O)c1ccc(C(F)(F)F)cc1: 176
CC(=O)Nc1c(P(C)C)cccc1C(F)(F)F: 0

### C17H21N3O2 (±1.3 kJ/mol)

CCc1ccc(CNC[C@H]2C[C@@H]2OC(=O)c2cn[nH]c2)cc1: 6
CCc1ccc(CNC[C@H]2C[C@H]2OC(=O)c2cn[nH]c2)cc1: 0

### C3H7NOS (±0.7 kJ/mol)

NC[C@H]1O[C@H]1S: 5
NC[C@H]1O[C@@H]1S: 0

### C8H11N (±1.7 kJ/mol)

C#CC/N=C/CC1CC1: 147
C#CC/C=N/CC1CC1: 139
C#C[C@H](C=C)N/C=C/C: 129
CC#CC/N=C/C1CC1: 123
CC#C/C=N\CC1CC1: 123
C=CN[C@H](C#CC)C=C: 114
C#CC/C=N/CCC=C: 112
C#CCC/N=C/CC=C: 108
C#CC/C=N/CC(=C)C: 101
C#C/C=C\N[C@H](C)C=C: 93
C#CCC/N=C/C(=C)C: 79
CC(C)CC#CCC#N: 0

### C12H10Cl2 (±1 kJ/mol)

Clc1ccc([C@@H]2C=C[C@@H](Cl)C=C2)cc1: 2
Clc1ccc([C@@H]2C=C[C@H](Cl)C=C2)cc1: 0

### C9H8BrF (±0.9 kJ/mol)

FC/C=C\c1cccc(Br)c1: 8
FC/C=C/c1cccc(Br)c1: 0